Bond lengths and angles (computed, isolated molecules, atoms numbered as in the SMILES, hydrogens last)

C=C(CO/C=C/C1CCC1)c1ccccc1:

bond: length (Å)
C1=C2: 1.338
C2-C3: 1.499
C3-O4: 1.418
O4-C5: 1.355
C5=C6: 1.337
C6-C7: 1.487
C7-C8: 1.550
C8-C9: 1.543
C9-C10: 1.543
C2-C11: 1.479
C11:C12: 1.398
C12:C13: 1.390
C13:C14: 1.390
C14:C15: 1.391
C15:C16: 1.388
C10-C7: 1.550
C16:C11: 1.398
C1-H17: 1.080
C1-H18: 1.081
C3-H19: 1.096
C3-H20: 1.093
C5-H21: 1.082
C6-H22: 1.083
C7-H23: 1.092
C8-H24: 1.088
C8-H25: 1.091
C9-H26: 1.089
C9-H27: 1.087
C10-H28: 1.091
C10-H29: 1.088
C12-H30: 1.081
C13-H31: 1.081
C14-H32: 1.081
C15-H33: 1.081
C16-H34: 1.081

angle: value (degrees)
C1-C2-C3: 119.4
C1-C2-C11: 122.6
C3-C2-C11: 117.9
C2-C3-O4: 108.7
C3-O4-C5: 115.8
O4-C5-C6: 128.1
C5-C6-C7: 122.0
C6-C7-C8: 119.3
C6-C7-C10: 119.1
C8-C7-C10: 87.4
C7-C8-C9: 88.4
C8-C9-C10: 87.9
C9-C10-C7: 88.4
C2-C11-C12: 121.0

C=C(CO/C=C\C1CCC1)c1ccccc1:

bond: length (Å)
C1=C2: 1.338
C2-C3: 1.507
C3-O4: 1.420
O4-C5: 1.369
C5=C6: 1.332
C6-C7: 1.484
C7-C8: 1.550
C8-C9: 1.543
C9-C10: 1.544
C2-C11: 1.479
C11:C12: 1.398
C12:C13: 1.390
C13:C14: 1.390
C14:C15: 1.391
C15:C16: 1.388
C10-C7: 1.550
C16:C11: 1.398
C1-H17: 1.081
C1-H18: 1.081
C3-H19: 1.089
C3-H20: 1.094
C5-H21: 1.086
C6-H22: 1.084
C7-H23: 1.089
C8-H24: 1.091
C8-H25: 1.088
C9-H26: 1.089
C9-H27: 1.087
C10-H28: 1.088
C10-H29: 1.091
C12-H30: 1.081
C13-H31: 1.081
C14-H32: 1.081
C15-H33: 1.081
C16-H34: 1.081

angle: value (degrees)
C1-C2-C3: 119.5
C1-C2-C11: 122.6
C3-C2-C11: 117.9
C2-C3-O4: 112.7
C3-O4-C5: 113.1
O4-C5-C6: 121.9
C5-C6-C7: 124.9
C6-C7-C8: 119.4
C6-C7-C10: 118.7
C8-C7-C10: 87.5
C7-C8-C9: 88.2
C8-C9-C10: 88.0
C9-C10-C7: 88.2
C2-C11-C12: 121.1

C=C(CO/C=C/C1CCC1)c1cccs1:

bond: length (Å)
C1=C2: 1.337
C2-C3: 1.511
C3-O4: 1.411
O4-C5: 1.362
C5=C6: 1.335
C6-C7: 1.486
C7-C8: 1.550
C8-C9: 1.544
C9-C10: 1.543
C2-C11: 1.462
C11:C12: 1.374
C12:C13: 1.421
C13:C14: 1.364
C14:S15: 1.712
C10-C7: 1.550
S15:C11: 1.726
C1-H16: 1.079
C1-H17: 1.081
C3-H18: 1.090
C3-H19: 1.094
C5-H20: 1.082
C6-H21: 1.084
C7-H22: 1.092
C8-H23: 1.091
C8-H24: 1.088
C9-H25: 1.087
C9-H26: 1.089
C10-H27: 1.088
C10-H28: 1.090
C12-H29: 1.079
C13-H30: 1.078
C14-H31: 1.077

angle: value (degrees)
C1-C2-C3: 121.5
C1-C2-C11: 123.5
C3-C2-C11: 114.9
C2-C3-O4: 114.0
C3-O4-C5: 116.7
O4-C5-C6: 128.3
C5-C6-C7: 122.1
C6-C7-C8: 119.2
C6-C7-C10: 118.9
C8-C7-C10: 87.5
C7-C8-C9: 88.4
C8-C9-C10: 87.9
C9-C10-C7: 88.4
C2-C11-C12: 127.7

C=C(CO/C=C\C1CCC1)c1cccs1:

bond: length (Å)
C1=C2: 1.340
C2-C3: 1.507
C3-O4: 1.422
O4-C5: 1.370
C5=C6: 1.331
C6-C7: 1.490
C7-C8: 1.556
C8-C9: 1.544
C9-C10: 1.545
C2-C11: 1.462
C11:C12: 1.374
C12:C13: 1.420
C13:C14: 1.365
C14:S15: 1.711
C10-C7: 1.553
S15:C11: 1.726
C1-H16: 1.081
C1-H17: 1.082
C3-H18: 1.094
C3-H19: 1.089
C5-H20: 1.086
C6-H21: 1.084
C7-H22: 1.087
C8-H23: 1.089
C8-H24: 1.089
C9-H25: 1.089
C9-H26: 1.088
C10-H27: 1.089
C10-H28: 1.089
C12-H29: 1.079
C13-H30: 1.079
C14-H31: 1.077

angle: value (degrees)
C1-C2-C3: 119.9
C1-C2-C11: 123.4
C3-C2-C11: 116.7
C2-C3-O4: 112.7
C3-O4-C5: 112.8
O4-C5-C6: 122.1
C5-C6-C7: 125.0
C6-C7-C8: 112.8
C6-C7-C10: 113.0
C8-C7-C10: 87.7
C7-C8-C9: 88.9
C8-C9-C10: 88.4
C9-C10-C7: 89.0
C2-C11-C12: 127.7

C=C(CO/C=C/[C@@H]1CO1)C(C)=O:

bond: length (Å)
C1=C2: 1.335
C2-C3: 1.506
C3-O4: 1.415
O4-C5: 1.356
C5=C6: 1.335
C6-C7: 1.480
C7-C8: 1.468
C8-O9: 1.431
C2-C10: 1.488
C10-C11: 1.507
C10=O12: 1.218
O9-C7: 1.426
C1-H13: 1.080
C1-H14: 1.080
C3-H15: 1.088
C3-H16: 1.091
C5-H17: 1.080
C6-H18: 1.081
C7-H19: 1.085
C8-H20: 1.082
C8-H21: 1.082
C11-H22: 1.085
C11-H23: 1.089
C11-H24: 1.089

angle: value (degrees)
C1-C2-C3: 123.2
C1-C2-C10: 122.4
C3-C2-C10: 114.4
C2-C3-O4: 113.3
C3-O4-C5: 117.2
O4-C5-C6: 127.9
C5-C6-C7: 121.0
C6-C7-C8: 122.3
C6-C7-O9: 116.9
C8-C7-O9: 59.3
C7-C8-O9: 58.9
C8-O9-C7: 61.8
C2-C10-C11: 119.7
C2-C10-O12: 119.2

C=C(CO/C=C\[C@@H]1CO1)C(C)=O:

bond: length (Å)
C1=C2: 1.336
C2-C3: 1.505
C3-O4: 1.417
O4-C5: 1.360
C5=C6: 1.334
C6-C7: 1.470
C7-C8: 1.464
C8-O9: 1.426
C2-C10: 1.488
C10-C11: 1.507
C10=O12: 1.218
O9-C7: 1.442
C1-H13: 1.080
C1-H14: 1.080
C3-H15: 1.093
C3-H16: 1.088
C5-H17: 1.084
C6-H18: 1.080
C7-H19: 1.082
C8-H20: 1.083
C8-H21: 1.082
C11-H22: 1.089
C11-H23: 1.089
C11-H24: 1.085

angle: value (degrees)
C1-C2-C3: 123.0
C1-C2-C10: 122.5
C3-C2-C10: 114.5
C2-C3-O4: 112.5
C3-O4-C5: 114.6
O4-C5-C6: 122.0
C5-C6-C7: 123.5
C6-C7-C8: 121.3
C6-C7-O9: 115.6
C8-C7-O9: 58.8
C7-C8-O9: 59.9
C8-O9-C7: 61.4
C2-C10-C11: 119.7
C2-C10-O12: 119.1